Calculated geometry (isolated molecules, Å, at the energy minimum)

CN([C@H]1C[C@H](CNCNCN)SO1)C1(B(O)O)CCC1, C11H25BN4O3S

Rotational constants (GHz): 0.479, 0.176, 0.162

45
CN([C@H]1C[C@H](CNCNCN)SO1)C1(B(O)O)CCC1
H -1.6658 2.5131 -0.9734
C 0.7935 1.8027 -4.7090
C -0.8801 -2.2065 0.7175
C -0.5786 2.3999 -1.0275
N -0.4717 2.0932 -4.0877
N 1.9106 1.6394 -3.7666
H -0.6325 1.3065 2.1921
H 2.7128 1.2451 -4.2414
N 0.9103 -0.8769 2.1186
C -0.3877 1.0637 1.1601
H 0.0163 -0.1941 4.0082
N -0.2894 1.1872 -1.7633
C -0.9166 1.1482 -3.0758
H -1.2286 0.5668 0.6803
H -1.6631 -1.6317 0.2279
H -0.7636 0.1517 -3.4905
C -1.2764 -3.5140 1.4309
B -1.3921 -0.9937 3.0367
H 0.6962 0.8549 -5.2402
C 2.1406 -1.6397 1.9200
H 2.9708 -0.9413 1.8777
H 1.0364 -0.1806 0.1269
S 1.7877 2.3846 0.4167
H -0.4144 3.2212 0.9388
H -0.5246 3.0491 -3.7666
H 0.7106 -3.6144 2.3072
H 2.2021 2.5368 -3.3980
H -2.2984 -3.4706 1.7958
C -0.3343 -1.6801 2.0751
H 0.9740 2.5821 -5.4539
H -0.5106 -3.3998 3.5715
H -1.9887 1.2886 -2.9304
C -0.0440 2.3514 0.3984
H 2.3026 -2.3095 2.7596
H -1.1193 -4.4445 0.8917
H 0.7131 1.1037 -1.8959
C 0.8647 0.1928 1.1478
H -0.0670 -2.3777 0.0102
C -0.2562 -3.1736 2.5363
O -2.7304 -1.1818 2.8607
H -3.2366 -0.7624 3.5601
O 1.9312 1.1002 1.4672
H -0.1910 3.3136 -1.5081
O -0.9433 -0.2773 4.1027
H 2.1316 -2.2263 0.9916

CN([C@H]1C[C@H](S(N)(=O)=O)[C@H]1COc1ccnnn1)C(F)(F)F, C10H14F3N5O3S

Rotational constants (GHz): 0.353, 0.173, 0.132

36
CN([C@H]1C[C@H](S(N)(=O)=O)[C@H]1COc1ccnnn1)C(F)(F)F
C 0.1049 -2.4034 -0.2740
N 1.4028 -0.1992 2.8767
C 1.4532 2.3746 -0.0903
H 0.6004 -2.5839 -1.2229
N -1.7345 -1.1903 -1.6699
H 3.5621 2.7586 0.2180
C 2.5506 3.1031 0.3663
C 2.2311 4.2713 1.0027
O 1.6957 -2.6611 2.6138
H -0.1138 -3.3521 0.2072
C 0.5325 0.4700 -1.1573
H 0.7169 0.2899 3.4343
H 2.2642 -0.3623 3.3779
H -3.1672 0.1055 -2.5004
O 1.6813 1.2270 -0.7296
H -3.5436 -0.4210 -0.8420
N 0.2083 2.7932 0.0865
F -2.9409 -2.1084 -3.3349
H 2.9839 4.9328 1.4054
F -1.3550 -3.2762 -2.4617
N 0.9573 4.6827 1.1769
S 0.7904 -1.6080 2.2821
H 1.9408 -1.2096 0.3095
H -0.4586 0.4504 0.7503
F -3.1824 -2.9693 -1.3789
C -1.0549 -1.3931 -0.3921
H -0.1797 1.1336 -1.6387
C -2.7446 -0.1321 -1.5304
H -2.2573 0.7552 -1.1352
O -0.5898 -1.6666 2.6517
C -0.0814 -0.2599 0.0187
H 0.9271 -0.2247 -1.8938
N -0.0186 3.9462 0.7207
C -2.2934 -2.3665 -2.2000
H -1.7743 -1.5613 0.4127
C 0.8865 -1.3454 0.5406